Calculated isomers of C7H12BrFN2O2S (isolated molecules, 298.15 K, machine-learned potential, ±1 kJ/mol)

isomer	ΔH relative to the lowest isomer listed (kJ/mol)
NN[C@@]1(OC[C@@H](F)C=O)CSC[C@@H]1Br	0
NN[C@@]1(OC[C@@H](F)C=O)CSC[C@H]1Br	2
NN[C@@]1(OC[C@H](F)C=O)CSC[C@@H]1Br	7
NN[C@@]1(OC[C@H](F)C=O)CSC[C@H]1Br	8